Enthalpies of isomers (computed, isolated molecules, 298.15 K, from a machine-learned potential, ±0.012 eV):

**C4H5N3O2**

isomer: ΔH relative to the lowest isomer listed (eV)
NC(=O)c1nc(O)c[nH]1: 0.000
COC(=O)c1cnn[nH]1: 1.702
ONc1cnc(O)cn1: 2.447

**C13H20N2O3**

COC(=O)[C@]1(NN)CC[C@H](C#CC2CCCC2)O1: 0.000
COC(=O)[C@]1(NN)CC[C@@H](C#CC2CCCC2)O1: 0.047

**C7H7F2NO**

C=C(C#N)CO/C=C\C(F)F: 0.049
C=C(C#N)CO/C=C/C(F)F: 0.000